Calculated forces (kcal/mol/Å, ±0.2) and positions (Å), distorted molecules. Atoms in the order of the SMILES, hydrogens last

CC(=O)/C=C(/O)CCN:

Energy above the relaxed shape: 64.0 kcal/mol

{"atoms": ["C", "C", "O", "C", "C", "O", "C", "C", "N", "H", "H", "H", "H", "H", "H", "H", "H", "H", "H", "H"],
 "forces": [[40.3, 58.6, -102.6], [-237.3, -71.7, 114.3], [139.8, 66.1, 8.2], [41.8, 0.4, 43.5], [58.5, 93.5, -34.8], [-13.3, -23.2, -17.6], [-97.5, 8.0, 96.1], [119.6, -34.1, 14.8], [-10.9, 0.4, -44.3], [-7.0, -23.8, -10.0], [45.8, -27.0, 13.6], [14.0, 4.5, 5.9], [-29.1, -14.6, -23.8], [25.1, -7.2, -11.5], [-5.3, -33.6, 12.7], [-16.3, -15.3, -74.4], [-66.3, -51.6, -2.9], [13.1, 69.8, -23.3], [-9.8, 9.0, 24.1], [-5.3, -7.9, 12.0]],
 "positions": [[2.175, -0.26, -2.844], [1.134, -0.406, -1.996], [-0.072, -1.042, -2.277], [1.271, 0.142, -0.617], [0.481, -0.039, 0.52], [0.8, 0.639, 1.682], [-0.817, -0.535, 0.414], [-2.016, 0.305, 1.173], [-1.631, 0.413, 2.618], [2.342, 0.861, -2.93], [3.051, -0.519, -2.362], [1.947, -0.724, -3.81], [2.253, 0.638, -0.29], [-0.067, 0.698, 2.231], [-0.826, -1.427, 0.987], [-1.11, -0.768, -0.518], [-2.924, -0.055, 0.918], [-2.108, 1.249, 0.805], [-2.253, 1.1, 2.974], [-1.769, -0.475, 3.054]]}

S[C@@H]1C[C@@H]1/C=C/c1ccc(Cl)cc1:

Energy above the relaxed shape: 9.6 kcal/mol

{"atoms": ["S", "C", "C", "C", "C", "C", "C", "C", "C", "C", "Cl", "C", "C", "H", "H", "H", "H", "H", "H", "H", "H", "H", "H", "H"],
 "forces": [[-0.1, 0.6, 0.0], [-0.4, -1.2, -0.8], [-0.4, -0.3, 0.0], [0.5, 0.5, 0.3], [-0.2, -0.5, -0.4], [0.1, -0.2, -0.4], [12.5, 10.6, -2.8], [-5.5, -14.9, -9.0], [28.2, 32.1, 2.1], [-106.8, -150.8, -36.2], [2.3, 15.6, 12.9], [72.6, 94.1, 16.1], [-8.0, 10.4, 19.6], [0.0, -0.1, 0.0], [0.3, 0.4, 0.6], [0.4, 0.2, 0.1], [-0.1, 0.2, 0.0], [-0.3, -0.3, -0.2], [0.1, 0.2, 0.0], [0.0, -0.1, -0.1], [-0.4, 0.2, 0.6], [4.9, 0.8, -4.5], [0.9, 2.5, 1.5], [-0.7, -0.2, 0.4]],
 "positions": [[-1.339, -0.956, 3.646], [-1.117, 0.794, 3.406], [-2.164, 1.519, 2.615], [-0.775, 1.375, 2.045], [-0.54, 0.504, 0.885], [0.401, 0.748, -0.035], [0.696, -0.073, -1.214], [-0.048, -1.208, -1.561], [0.272, -1.961, -2.679], [1.411, -1.494, -3.445], [1.757, -2.528, -4.863], [2.105, -0.463, -3.157], [1.77, 0.282, -2.034], [-0.054, -1.309, 3.515], [-0.705, 1.317, 4.255], [-2.937, 0.916, 2.16], [-2.479, 2.49, 2.964], [-0.148, 2.256, 2.09], [-1.173, -0.373, 0.808], [1.024, 1.629, 0.084], [-0.889, -1.511, -0.954], [-0.305, -2.834, -2.941], [2.94, -0.182, -3.783], [2.359, 1.156, -1.785]]}

O=C(O)C/C=C/C=C/C=C\O:

Energy above the relaxed shape: 148.0 kcal/mol

{"atoms": ["O", "C", "O", "C", "C", "C", "C", "C", "C", "C", "O", "H", "H", "H", "H", "H", "H", "H", "H", "H", "H"],
 "forces": [[20.0, 100.4, -33.8], [-50.5, -140.6, 83.0], [64.7, 211.6, -47.6], [-84.7, 95.4, -104.7], [-103.0, -202.2, 329.0], [189.5, 208.1, -304.4], [71.1, -27.1, -6.5], [-124.8, 45.3, -24.0], [-27.6, -142.4, 177.5], [146.0, 76.9, -47.8], [192.8, 18.3, -74.5], [-46.5, -159.4, 28.9], [19.9, -55.4, 1.4], [21.3, -38.9, 38.7], [-41.8, 20.7, -43.2], [31.9, -26.6, 42.3], [-29.8, 18.1, -9.4], [22.8, -28.0, 36.5], [-23.8, 37.4, -22.3], [-28.6, -29.9, 3.2], [-218.9, 18.3, -22.2]],
 "positions": [[-2.766, -3.159, 1.346], [-3.211, -2.01, 1.016], [-4.568, -2.077, 0.834], [-2.688, -0.632, 1.15], [-1.306, -0.437, 0.903], [-0.497, 0.037, 0.217], [0.958, 0.198, 0.278], [1.829, 0.716, -0.685], [3.198, 1.003, -0.625], [3.971, 1.336, -1.542], [3.603, 1.945, -2.605], [-4.909, -2.855, 0.974], [-3.192, 0.197, 1.796], [-3.206, -0.042, 0.159], [-0.648, -0.957, 1.862], [-0.988, 0.622, -0.758], [1.563, -0.367, 1.061], [1.256, 1.259, -1.573], [3.754, 0.367, 0.185], [5.07, 1.582, -1.411], [2.773, 2.03, -2.692]]}

OOCc1cccs1:

Energy above the relaxed shape: 2.5 kcal/mol

{"atoms": ["O", "O", "C", "C", "C", "C", "C", "S", "H", "H", "H", "H", "H", "H"],
 "forces": [[28.9, 15.1, 14.7], [6.2, -11.4, -7.4], [-13.4, 11.4, -12.5], [3.0, -2.9, 30.2], [24.3, 12.3, -17.8], [-18.3, 0.4, -29.4], [-20.9, -8.7, 24.6], [6.5, 1.0, -10.2], [-27.5, -11.6, -14.9], [-1.5, -10.5, 9.1], [0.5, 4.7, 5.5], [0.2, -2.3, 3.0], [1.2, 1.0, 0.3], [10.9, 1.3, 4.9]],
 "positions": [[-2.118, 1.667, -0.217], [-2.33, 0.584, 0.712], [-1.685, -0.573, 0.139], [-0.21, -0.477, 0.102], [0.597, -0.08, -0.899], [1.992, 0.005, -0.522], [2.203, -0.35, 0.752], [0.713, -0.753, 1.556], [-1.291, 2.069, 0.172], [-2.038, -1.367, 0.769], [-2.065, -0.752, -0.876], [0.235, 0.189, -1.885], [2.771, 0.275, -1.216], [3.115, -0.441, 1.291]]}

C=C[C@@H](C=O)O/C=C\CC(C)=O:

Energy above the relaxed shape: 99.0 kcal/mol

{"atoms": ["C", "C", "C", "C", "O", "O", "C", "C", "C", "C", "C", "O", "H", "H", "H", "H", "H", "H", "H", "H", "H", "H", "H", "H"],
 "forces": [[-17.0, 172.0, -30.2], [35.5, -113.1, -12.5], [-98.3, -1.7, 130.7], [80.4, 101.3, -333.2], [-86.1, -148.2, 272.4], [11.3, 42.5, -98.3], [35.4, -112.2, -17.9], [-41.6, 102.3, 71.1], [13.3, 4.7, -67.2], [-54.4, 257.0, 15.8], [74.6, -79.2, 6.2], [17.1, -260.2, -18.5], [12.8, -52.3, -30.7], [-9.8, -15.2, 42.9], [4.8, 14.7, -8.9], [40.5, -8.9, 22.9], [17.3, 38.4, 31.9], [-6.7, 26.8, 1.0], [17.6, -40.1, -9.9], [2.6, -3.5, 13.0], [-7.7, -6.6, 9.6], [-9.4, 30.1, -20.3], [-32.4, 26.0, 11.6], [0.5, 25.4, 18.6]],
 "positions": [[-0.159, 2.615, 1.983], [-0.252, 1.77, 2.937], [0.104, 0.352, 2.426], [-1.307, -0.408, 2.72], [-1.634, -1.025, 3.547], [0.435, 0.191, 1.187], [0.948, -0.939, 0.737], [1.119, -1.397, -0.553], [0.694, -0.479, -1.616], [0.263, -1.248, -2.906], [-0.433, -0.33, -4.051], [0.264, -2.349, -2.993], [-0.447, 3.724, 2.35], [0.191, 2.583, 0.904], [-0.631, 1.777, 3.957], [0.623, -0.252, 3.111], [-1.825, -0.75, 1.605], [1.232, -1.732, 1.474], [1.524, -2.332, -0.692], [-0.151, 0.185, -1.418], [1.508, 0.196, -1.974], [0.419, 0.318, -4.142], [-1.34, 0.023, -3.697], [-0.539, -1.041, -4.92]]}

CN(C)/C=C\C1CC1:

Energy above the relaxed shape: 5.3 kcal/mol

{"atoms": ["C", "N", "C", "C", "C", "C", "C", "C", "H", "H", "H", "H", "H", "H", "H", "H", "H", "H", "H", "H", "H"],
 "forces": [[7.6, -30.7, 20.4], [-44.7, 33.6, -1.2], [10.7, -43.9, -11.4], [52.3, -5.8, -21.4], [-22.7, 25.2, 3.9], [-11.3, -6.2, 4.9], [-18.7, 1.0, 30.7], [13.6, -19.5, -31.1], [7.6, 16.1, -5.3], [-6.7, 0.8, -9.3], [-2.8, 5.4, -4.6], [-4.5, 4.3, 1.4], [12.2, 3.9, 17.7], [5.2, 9.3, 0.3], [-10.0, 4.7, 0.7], [-1.7, -14.7, 6.0], [0.6, -3.4, -2.9], [2.9, 14.2, 0.6], [13.8, -11.0, -18.1], [-2.5, 19.9, 22.2], [-0.9, -3.2, -3.5]],
 "positions": [[-2.513, -0.171, 1.563], [-1.549, -0.364, 0.487], [-0.647, -1.405, 0.727], [-1.139, 0.827, -0.069], [-0.004, 1.085, -0.799], [1.095, 0.206, -1.27], [2.433, 0.79, -1.604], [2.258, -0.086, -0.375], [-3.059, -1.127, 1.749], [-1.992, 0.075, 2.518], [-3.229, 0.599, 1.336], [-0.063, -1.671, -0.156], [0.059, -1.18, 1.501], [-1.208, -2.315, 1.005], [-1.77, 1.668, 0.123], [0.058, 2.132, -1.151], [0.783, -0.615, -1.897], [2.527, 1.833, -1.416], [2.948, 0.425, -2.442], [2.301, 0.311, 0.593], [2.697, -1.071, -0.418]]}